Reaction energies, computed (gas phase, 298.15 K, ±0.03 eV)

reaction: type | heat of reaction (eV) | Gibbs energy of reaction (eV) | log10 K
O=C(O)CNCF + methane (C) = CCNCF + formic acid (O=CO): exchange of groups with methane | 0.356 | 0.276 | -4.7
O=C(O)CNCF + chlorine (ClCl) = O=C(O)C(Cl)NCF + hydrogen chloride (Cl): chlorination of a saturated carbon | -1.187 | -1.173 | 19.8
O=C(O)CNCF + methane (C) = acetic acid (CC(=O)O) + CNCF: exchange of groups with methane | 0.111 | 0.007 | -0.1
O=C(O)CNCF + methanol (CO) = COC(=O)CNCF + water (O): esterification with methanol | -0.201 | -0.140 | 2.4
O=C(O)CNCc1ccccc1 + chlorine (ClCl) = O=C(O)C(Cl)NCc1ccccc1 + hydrogen chloride (Cl): chlorination of a saturated carbon | -1.342 | -1.326 | 22.4
O=C(O)CNCc1ccccc1 + methane (C) = CNCC(=O)O + toluene (Cc1ccccc1): exchange of groups with methane | 0.203 | 0.079 | -1.3
O=C(O)CNCc1ccccc1 + chlorine (ClCl) = O=C(O)CNCc1ccccc1Cl + hydrogen chloride (Cl): chlorination of the aromatic ring | -1.271 | -1.228 | 20.8
O=C(O)CNCc1ccccc1 + methanol (CO) = COC(=O)CNCc1ccccc1 + water (O): esterification with methanol | -0.216 | -0.159 | 2.7